Reaction energies (computed, gas phase, 298.15 K, from a machine-learned potential, ±0.03 eV)

| reaction | type | reaction enthalpy (eV) |
| --- | --- | --- |
| C#Cc1nc(OC)cc(C(C)=O)n1 + water, O → C#Cc1nc(OC)cc(C(C)(O)O)n1 | hydration of the carbonyl group | -0.225 |
| C=Cc1cc(-c2ccccc2)nc(F)n1 + hydrogen chloride, Cl → Fc1nc(CCCl)cc(-c2ccccc2)n1 | addition of hydrogen chloride to the C=C bond | -0.577 |
| C=Cc1cc(C(C)C)nc(N)n1 + hydrogen bromide, Br → CC(C)c1cc(CCBr)nc(N)n1 | addition of hydrogen bromide to the C=C bond | -0.680 |
| C=Cc1cc(C=C)nc(C(=O)OC)n1 + hydrogen bromide, Br → C=Cc1cc(C(C)Br)nc(C(=O)OC)n1 | addition of hydrogen bromide to the C=C bond | -0.669 |
| C=Cc1cc(CC)nc(O)n1 + water, O → CCc1cc(CCO)nc(O)n1 | addition of water to the C=C bond | -0.405 |
| C=Cc1cc(CO)nc(C2CC2)n1 → C=Cc1cc(C=O)nc(C2CC2)n1 + hydrogen, [H][H] | loss of hydrogen from the alcohol | 0.835 |
| C=Cc1cc(N(C)C)nc([N+](=O)[O-])n1 + methane, C → ethylene, C=C + Cc1cc(N(C)C)nc([N+](=O)[O-])n1 | exchange of groups with methane | 0.285 |
| C=Cc1cc(N)nc(C(=O)OC)n1 + water, O → C=Cc1cc(N)nc(C(=O)O)n1 + methanol, CO | hydrolysis of the C(=O)-O bond | 0.086 |